# Reaction thermochemistry, computed (isolated molecules, 298.15 K, machine-learned potential, ±1.1 kcal/mol)

{"reaction": "CS(=O)(=O)c1c(OC(CC(=O)O)S(C)(=O)=O)nsc1Br + N -> CS(=O)(=O)c1c(OC(CC(N)=O)S(C)(=O)=O)nsc1Br + O", "type": "reverse of the hydrolysis of the C(=O)-N bond", "delta_h_kcal_per_mol": -2.3}
{"reaction": "CS(=O)(=O)C(CC(N)=O)Oc1nsc(Br)c1S(=O)(=O)CCl + Cl -> CS(=O)(=O)c1c(OC(CC(N)=O)S(C)(=O)=O)nsc1Br + ClCl", "type": "reverse of the chlorination of a saturated carbon", "delta_h_kcal_per_mol": 24.1}
{"reaction": "CS(=O)(=O)c1c([N+](=O)[O-])nnn1CC(Cl)C(O)C1CCCNC1 -> CS(=O)(=O)c1c([N+](=O)[O-])nnn1CC(Cl)=CC1CCCNC1 + O", "type": "reverse of the addition of water to the C=C bond", "delta_h_kcal_per_mol": 10.9}
{"reaction": "O=[N+]([O-])c1nnn(CC(Cl)=CC2CCCNC2)c1S(=O)(=O)CCl + Cl -> CS(=O)(=O)c1c([N+](=O)[O-])nnn1CC(Cl)=CC1CCCNC1 + ClCl", "type": "reverse of the chlorination of a saturated carbon", "delta_h_kcal_per_mol": 22.2}
{"reaction": "CS(=O)(=O)c1nn[nH]c1Cl + Cl -> CS(=O)(=O)c1c[nH]nn1 + ClCl", "type": "reverse of the chlorination of the aromatic ring", "delta_h_kcal_per_mol": 22.8}
{"reaction": "CS(=O)(=O)c1nn[nH]c1[N+](=O)[O-] + O -> CS(=O)(=O)c1c[nH]nn1 + O[N+](=O)[O-]", "type": "reverse of the nitration of the aromatic ring with nitric acid", "delta_h_kcal_per_mol": 17.8}
{"reaction": "CS(=O)(=O)c1cc(C=Nc2cnoc2Cl)nn1CO + Cl -> CS(=O)(=O)c1cc(C=Nc2cnoc2)nn1CO + ClCl", "type": "reverse of the chlorination of the aromatic ring", "delta_h_kcal_per_mol": 25.9}
{"reaction": "CS(=O)(=O)c1cc(CNc2cnoc2)nn1CO -> CS(=O)(=O)c1cc(C=Nc2cnoc2)nn1CO + [H][H]", "type": "reverse of the hydrogenation of the C=N bond", "delta_h_kcal_per_mol": 18.7}
{"reaction": "CS(=O)(=O)c1cc(C(N)Cl)cc(O)c1C(=O)OC1CCCOC1 + Cl -> CS(=O)(=O)c1cc(CN)cc(O)c1C(=O)OC1CCCOC1 + ClCl", "type": "reverse of the chlorination of a saturated carbon", "delta_h_kcal_per_mol": 29.5}
{"reaction": "CS(=O)(=O)c1cc(CN)c(Cl)c(O)c1C(=O)OC1CCCOC1 + Cl -> CS(=O)(=O)c1cc(CN)cc(O)c1C(=O)OC1CCCOC1 + ClCl", "type": "reverse of the chlorination of the aromatic ring", "delta_h_kcal_per_mol": 25.9}